Bond strengths (calculated, isolated molecules, 298.15 K, from a machine-learned potential, ±2 kJ/mol)

CN(C)c1ccc(CN)o1:

bond	radicals formed	bond dissociation enthalpy (kJ/mol)
C-N	[CH3] (methyl radical) + C[N]c1ccc(CN)o1	253
C-N	[CH2]c1ccc(N(C)C)o1 + [NH2] (amino radical)	285
C-H	CN(C)c1ccc([CH]N)o1 + [H] (hydrogen atom)	336
C-H	[CH2]N(C)c1ccc(CN)o1 + [H] (hydrogen atom)	384
N-H	CN(C)c1ccc(C[NH])o1 + [H] (hydrogen atom)	424
C-N	C[N]C + NCc1cc[c]o1	435
C-C	CN(C)c1cc[c]o1 + [CH2]N	439
C-H	CN(C)c1c[c]c(CN)o1 + [H] (hydrogen atom)	499
C-H	CN(C)c1[c]cc(CN)o1 + [H] (hydrogen atom)	503

CN(C)c1ccc(Cl)o1:

bond	radicals formed	bond dissociation enthalpy (kJ/mol)
C-N	[CH3] (methyl radical) + C[N]c1ccc(Cl)o1	252
C-H	[CH2]N(C)c1ccc(Cl)o1 + [H] (hydrogen atom)	386
C-Cl	CN(C)c1cc[c]o1 + [Cl] (chlorine atom)	425
C-N	C[N]C + Clc1cc[c]o1	439
C-H	CN(C)c1[c]cc(Cl)o1 + [H] (hydrogen atom)	504
C-H	CN(C)c1c[c]c(Cl)o1 + [H] (hydrogen atom)	505

CN(C)c1ccc(N)o1:

bond	radicals formed	bond dissociation enthalpy (kJ/mol)
C-N	[CH3] (methyl radical) + C[N]c1ccc(N)o1	237
N-H	CN(C)c1ccc([NH])o1 + [H] (hydrogen atom)	306
C-H	[CH2]N(C)c1ccc(N)o1 + [H] (hydrogen atom)	387
C-N	C[N]C + Nc1cc[c]o1	435
C-N	CN(C)c1cc[c]o1 + [NH2] (amino radical)	461
C-H	CN(C)c1[c]cc(N)o1 + [H] (hydrogen atom)	482
C-H	CN(C)c1c[c]c(N)o1 + [H] (hydrogen atom)	489

CN(C)c1ccc(S(C)(=O)=O)o1:

bond	radicals formed	bond dissociation enthalpy (kJ/mol)
C-N	[CH3] (methyl radical) + C[N]c1ccc(S(C)(=O)=O)o1	268
C-S	CN(C)c1ccc([S](=O)=O)o1 + [CH3] (methyl radical)	302
C-S	CN(C)c1cc[c]o1 + C[S](=O)=O	373
C-H	[CH2]N(C)c1ccc(S(C)(=O)=O)o1 + [H] (hydrogen atom)	386
C-H	[CH2]S(=O)(=O)c1ccc(N(C)C)o1 + [H] (hydrogen atom)	432
C-N	C[N]C + CS(=O)(=O)c1cc[c]o1	448
C-H	CN(C)c1[c]cc(S(C)(=O)=O)o1 + [H] (hydrogen atom)	505
C-H	CN(C)c1c[c]c(S(C)(=O)=O)o1 + [H] (hydrogen atom)	506

CN(C)c1ccc([N+](=O)[O-])o1:

bond	radicals formed	bond dissociation enthalpy (kJ/mol)
C-N	[CH3] (methyl radical) + C[N]c1ccc([N+](=O)[O-])o1	266
C-N	CN(C)c1cc[c]o1 + O=[N+][O-]	330
C-H	[CH2]N(C)c1ccc([N+](=O)[O-])o1 + [H] (hydrogen atom)	387
C-N	C[N]C + O=[N+]([O-])c1cc[c]o1	453
C-H	CN(C)c1[c]cc([N+](=O)[O-])o1 + [H] (hydrogen atom)	506
C-H	CN(C)c1c[c]c([N+](=O)[O-])o1 + [H] (hydrogen atom)	508

COC(=O)c1ccc(-c2ccccc2)o1:

bond	radicals formed	bond dissociation enthalpy (kJ/mol)
C-O	[CH3] (methyl radical) + [O]C(=O)c1ccc(-c2ccccc2)o1	370
C-H	[CH2]OC(=O)c1ccc(-c2ccccc2)o1 + [H] (hydrogen atom)	415
C-O	C[O] (methoxy radical) + O=[C]c1ccc(-c2ccccc2)o1	416
C-H	COC(=O)c1ccc(-c2[c]cccc2)o1 + [H] (hydrogen atom)	472
C-H	COC(=O)c1ccc(-c2c[c]ccc2)o1 + [H] (hydrogen atom)	472
C-H	COC(=O)c1ccc(-c2cc[c]cc2)o1 + [H] (hydrogen atom)	473
C-C	CO[C]=O + [c]1ccc(-c2ccccc2)o1	479
C-H	COC(=O)c1c[c]c(-c2ccccc2)o1 + [H] (hydrogen atom)	501
C-H	COC(=O)c1[c]cc(-c2ccccc2)o1 + [H] (hydrogen atom)	505
C-C	COC(=O)c1cc[c]o1 + [c]1ccccc1 (phenyl radical)	536

COC(=O)c1ccc(C(=O)O)o1:

bond	radicals formed	bond dissociation enthalpy (kJ/mol)
C-O	[CH3] (methyl radical) + [O]C(=O)c1ccc(C(=O)O)o1	375
C-H	[CH2]OC(=O)c1ccc(C(=O)O)o1 + [H] (hydrogen atom)	416
C-O	C[O] (methoxy radical) + O=[C]c1ccc(C(=O)O)o1	421
C-O	COC(=O)c1ccc([C]=O)o1 + [OH] (hydroxyl radical)	456
O-H	COC(=O)c1ccc(C([O])=O)o1 + [H] (hydrogen atom)	464
C-C	COC(=O)c1cc[c]o1 + O=[C]O	467
C-C	CO[C]=O + O=C(O)c1cc[c]o1	472
C-H	COC(=O)c1c[c]c(C(=O)O)o1 + [H] (hydrogen atom)	507
C-H	COC(=O)c1[c]cc(C(=O)O)o1 + [H] (hydrogen atom)	508

COC(=O)c1ccc(C(C)(C)C)o1:

bond	radicals formed	bond dissociation enthalpy (kJ/mol)
C-C	COC(=O)c1ccc([C](C)C)o1 + [CH3] (methyl radical)	304
C-O	[CH3] (methyl radical) + CC(C)(C)c1ccc(C([O])=O)o1	368
C-H	[CH2]OC(=O)c1ccc(C(C)(C)C)o1 + [H] (hydrogen atom)	414
C-O	C[O] (methoxy radical) + CC(C)(C)c1ccc([C]=O)o1	415
C-H	[CH2]C(C)(C)c1ccc(C(=O)OC)o1 + [H] (hydrogen atom)	430
C-C	COC(=O)c1cc[c]o1 + C[C](C)C (tert-butyl radical)	461
C-C	CO[C]=O + CC(C)(C)c1cc[c]o1	478
C-H	COC(=O)c1c[c]c(C(C)(C)C)o1 + [H] (hydrogen atom)	501
C-H	COC(=O)c1[c]cc(C(C)(C)C)o1 + [H] (hydrogen atom)	504